A relaxed molecule: calculated positions (pm); atoms in no particular order

atom x y z
C1 102.4 -1.8 7.7
H2 -196.3 352.4 107.5
H3 135.2 203.8 44.1
C4 -78.9 184.0 49.3
H5 -33.7 345.8 179.5
H6 -23.9 -285.7 89.3
F7 75.4 -249.8 -219.4
H8 58.9 169.2 -108.6
C9 34.4 -234.9 12.8
F10 31.8 -432.4 -113.0
O11 -173.0 107.5 56.3
N12 3.9 -94.8 8.4
H13 -51.2 393.0 11.3
C14 -92.1 328.4 88.9
H15 140.6 -246.8 33.5
H16 -91.3 -61.7 15.0
O17 221.0 -28.5 10.7
C18 4.3 -301.6 -119.4
C19 57.6 143.2 -2.3
F20 -125.1 -289.3 -151.8

Bonds of each atom but hydrogen, with their lengths:
C1: N12 135.5, O17 121.6, C19 152.1
C4: O11 121.5, C14 150.3, C19 151.5
F7: C18 133.2
C9: H6 108.8, N12 143.4, H15 108.9, C18 151.1
F10: C18 133.8
O11: C4 121.5
N12: C1 135.5, C9 143.4, H16 101.0
C14: H2 108.5, C4 150.3, H5 109.2, H13 108.9
O17: C1 121.6
C18: F7 133.2, C9 151.1, F10 133.8, F20 134.0
C19: C1 152.1, H3 108.8, C4 151.5, H8 109.4
F20: C18 134.0

Double bonds: C1=O17, C4=O11

SMILES: CC(=O)CC(=O)NCC(F)(F)F

Atoms in the order of the SMILES: C14, C4, O11, C19, C1, O17, N12, C9, C18, F20, F10, F7